Bonds broken and formed (calculated, isolated molecules, 298.15 K, bond dissociation enthalpies in kJ/mol, machine-learned potential, ±1.8 kJ/mol)

C#CCSCN + hydrogen fluoride (F) -> C#CCSCF + ammonia (N): ΔH 16.7 kJ/mol
  broken: C-N in C#CCSCN 337.0, F-H in hydrogen fluoride (F) 570.3
  formed: C-F in C#CCSCF 442.0, N-H in ammonia (N) 448.6

C#CCSCS + ammonia (N) -> aminomethylacetylene (C#CCN) + SCS: ΔH 39.6 kJ/mol
  broken: C-S in C#CCSCS 262.3, N-H in ammonia (N) 448.6
  formed: C-N in aminomethylacetylene (C#CCN) 308.8, S-H in SCS 362.5